**Computed electron affinities of radicals (isolated molecules, 298.15 K, from a machine-learned potential, ±0.02 eV)**

radical	anion	electron affinity (eV)
C1=CN=C(Cc2ccccc2)[N]1	c1ccc(Cc2ncc[n-]2)cc1	2.653
COc1ccc(C([O])C=CC(=O)F)cc1	COc1ccc(C([O-])C=CC(=O)F)cc1	2.908
[O]C(=O)C1=CCCC1	O=C([O-])C1=CCCC1	3.391
C=Cc1cc(C[NH])on1	C=Cc1cc(C[NH-])on1	1.328